Calculated heats of reaction (gas phase, 298.15 K, ±3 kJ/mol):

reaction                                                                                            ΔH (kJ/mol)
NC(=O)C1CCCCC1OCc1ccoc1 + ClCl (chlorine) ⇌ NC(=O)C1CC(Cl)CCC1OCc1ccoc1 + Cl (hydrogen chloride)    -134
NC(=O)C1CCCCCC1 + ClCl (chlorine) ⇌ NC(=O)C1CCCCC(Cl)C1 + Cl (hydrogen chloride)                    -139
NC(=O)C1CCCCCC1Cl + ClCl (chlorine) ⇌ NC(=O)C1C(Cl)CCCCC1Cl + Cl (hydrogen chloride)                -125
NC(=O)C1CCCCS1 + OO (hydrogen peroxide) ⇌ NC(=O)C1CCCCS1=O + O (water)                              -224
NC(=O)C1CCCCc2c(S)nnnc2C1 + ClCl (chlorine) ⇌ NC(=O)C1CCCCc2c(S)nnnc2C1Cl + Cl (hydrogen chloride)  -101
NC(=O)C1CCCN1 + C (methane) ⇌ CC1CCCN1 + NC=O (formamide)                                           45
NC(=O)C1CCCNC1S(N)(=O)=O + C (methane) ⇌ CC1CCCNC1S(N)(=O)=O + NC=O (formamide)                     40